# Effects of one substituent (calculated, gas phase, 298.15 K, from a machine-learned potential, ±2 kJ/mol)

## Bond dissociation enthalpy

substituent	molecule	product	bond dissociation enthalpy (kJ/mol)
amino	NCC(=O)C(=O)CC1CCC1	N[CH]C(=O)C(=O)CC1CCC1 + [H]	298.9
vinyl	C=CCC(=O)C(=O)CC1CCC1	C=C[CH]C(=O)C(=O)CC1CCC1 + [H]	329.8
fluoro	O=C(CF)C(=O)CC1CCC1	O=C([CH]F)C(=O)CC1CCC1 + [H]	373.3
silyl	O=C(C[SiH3])C(=O)CC1CCC1	O=C([CH][SiH3])C(=O)CC1CCC1 + [H]	391.8
H	CC(=O)C(=O)CC1CCC1	[CH2]C(=O)C(=O)CC1CCC1 + [H]	397.9
nitro	O=C(CC1CCC1)C(=O)C[N+](=O)[O-]	O=C([CH][N+](=O)[O-])C(=O)CC1CCC1 + [H]	407.4
methylsulfonyl	CS(=O)(=O)CC(=O)C(=O)CC1CCC1	CS(=O)(=O)[CH]C(=O)C(=O)CC1CCC1 + [H]	413.6

## Proton affinity

substituent	molecule	product	proton affinity (kJ/mol)
trifluoromethyl	O=C(O)c1cnc(C(F)(F)F)cn1	O=C(O)c1c[nH+]c(C(F)(F)F)cn1	818.0
carbamoyl	NC(=O)c1cnc(C(=O)O)cn1	NC(=O)c1cnc(C(=O)O)c[nH+]1	854.1
methoxy	COc1cnc(C(=O)O)cn1	COc1cnc(C(=O)O)c[nH+]1	860.3
ethyl	CCc1cnc(C(=O)O)cn1	CCc1cnc(C(=O)O)c[nH+]1	877.4
isopropyl	CC(C)c1cnc(C(=O)O)cn1	CC(C)c1cnc(C(=O)O)c[nH+]1	881.7
phenyl	O=C(O)c1cnc(-c2ccccc2)cn1	O=C(O)c1c[nH+]c(-c2ccccc2)cn1	888.6
acetamido	CC(=O)Nc1cnc(C(=O)O)cn1	CC(=O)Nc1cnc(C(=O)O)c[nH+]1	894.2
benzyl	O=C(O)c1cnc(Cc2ccccc2)cn1	O=C(O)c1c[nH+]c(Cc2ccccc2)cn1	900.7

substituent	molecule	product	proton affinity (kJ/mol)
H	NCP	NC[PH3+]	862.5
mercapto	NCPS	NC[PH2+]S	868.1
hydroxy	NCPO	NC[PH2+]O	887.3
isopropenyl	C=C(C)PCN	C=C(C)[PH2+]CN	917.3
methyl	CPCN	C[PH2+]CN	918.0
4-aminophenyl	NCPc1ccc(N)cc1	NC[PH2+]c1ccc(N)cc1	951.5